## Geometry (calculated, gas phase, Å, at the energy minimum)

### CC(=O)NCOC(=O)/C=C\[SiH3], C6H11NO3Si

Rotational constants (GHz): 2.078, 0.411, 0.379

22
CC(=O)NCOC(=O)/C=C\[SiH3] C6H11NO3Si
H 0.4238 -2.4322 -2.3525
H 2.2713 -0.0114 4.5907
O -0.3696 -0.1430 1.2727
H -2.4007 0.3355 -0.1004
Si 1.3363 -0.1059 3.4475
H -2.1192 1.1790 -1.6651
H -0.0239 -0.2488 3.9889
H -0.8393 -1.3151 -0.7955
H 0.5418 -1.7732 -4.0019
C -0.7527 -0.6547 -2.7499
H 1.7289 -1.2728 2.6415
H 1.0545 2.8040 0.8891
N -1.1263 -0.5922 -1.4305
C 0.8961 1.8623 1.3965
C -0.1027 0.9489 0.8119
H 2.2768 2.2190 2.8907
H -0.9093 -2.6381 -3.4934
O -0.9578 0.2557 -3.5257
C -0.1234 -1.9590 -3.1654
C 1.5555 1.5053 2.5067
C -1.6801 0.5869 -0.8723
O -0.6800 1.4498 -0.2836

### COc1cc(F)ncc1NC(=O)C1CCCCC1, C13H17FN2O2

Rotational constants (GHz): 0.949, 0.179, 0.160

35
COc1cc(F)ncc1NC(=O)C1CCCCC1 C13H17FN2O2
C 0.1088 -4.8944 -0.8720
H -0.9122 5.1573 1.5444
O 2.0691 -1.9017 -1.5256
C -0.0009 3.2638 2.0453
H 0.3386 1.5907 -0.1340
H -1.1646 1.5050 2.5045
N -0.9275 -4.4339 -0.2410
H -0.5663 3.9684 -0.5926
O -1.9097 -0.5459 0.8816
C 1.1820 -4.1507 -1.3554
H 3.8223 -1.5701 -2.4496
H 3.7460 -3.1199 -1.5802
H 2.8911 -2.9218 -3.1330
H 0.8411 -0.3830 -0.6380
H 0.5523 1.1870 2.3024
H 0.1665 3.5175 3.0929
H 1.9948 -4.6377 -1.8671
H -2.0440 3.9238 2.0735
C 0.0209 -2.2390 -0.4519
C -0.8973 -0.0877 0.3854
C -0.9758 -3.1035 -0.0283
H -1.8344 -2.7202 0.4955
F 0.1469 -6.2155 -1.0770
H -2.6183 1.9570 0.4551
H -1.8958 1.9503 -1.1458
C 3.1971 -2.4234 -2.2136
N 0.0350 -0.8522 -0.2629
C 1.1259 -2.7892 -1.1343
H -2.2760 4.2825 -0.3582
C -0.5610 1.3879 0.4578
C -1.1451 4.0940 1.4740
C -0.2845 1.7718 1.9149
H 0.9226 3.5051 1.5095
C -1.7165 2.2180 -0.1027
C -1.4312 3.7099 0.0264

### C=C=CCc1ccc(Cl)cc1, C10H9Cl

Rotational constants (GHz): 3.071, 0.381, 0.346

20
C=C=CCc1ccc(Cl)cc1 C10H9Cl
H 0.7174 -2.1901 -0.1067
C 0.1259 1.1612 0.0204
H -0.4154 1.2366 0.9544
H 0.8834 -1.2465 1.3654
Cl 1.3171 3.6224 -2.8834
H 1.6162 -1.1216 -1.9754
C -2.1137 -1.6043 3.1488
H -2.4506 -0.7052 3.6464
C -1.1284 -1.5200 0.7276
C 1.0346 2.1996 -1.9368
C 0.3497 2.3052 -0.7325
H -0.0017 3.2696 -0.3969
H -2.1981 -2.5410 3.6823
C -1.6252 -1.5616 1.9365
C 0.5798 -0.0858 -0.4109
H 2.0209 0.9096 -3.3319
C 1.4933 0.9734 -2.3920
C 0.3343 -1.3180 0.4261
H -1.7994 -1.6209 -0.1185
C 1.2600 -0.1625 -1.6229

### C#CC[C@H](Oc1ccoc1)c1nc2ncc(/C=N\O)cc2s1, C15H11N3O3S

Rotational constants (GHz): 0.391, 0.157, 0.132

33
C#CC[C@H](Oc1ccoc1)c1nc2ncc(/C=N\O)cc2s1 C15H11N3O3S
C 2.4932 0.4243 -1.2708
N 0.3377 2.2240 -1.7411
H -2.5817 0.3120 1.6677
O 4.9750 -0.0613 -2.4587
C -2.4168 -2.1398 0.9243
H 1.4990 3.0012 -3.2308
H 3.3052 -0.2585 -1.0935
O -1.8019 -1.5803 2.0011
H -0.5901 3.9157 3.5184
O -3.4295 -2.5361 -1.0121
H -0.2881 -0.3042 3.5857
H -1.9709 -0.0586 4.0327
H -2.4607 -4.2884 1.5780
N -0.8282 1.1588 0.0312
S 0.8918 -0.6427 0.7916
C -3.3051 -3.7109 -0.3512
H 3.5622 2.4218 -3.8974
C -1.6391 -0.1743 1.9314
H -2.8775 -0.5676 -0.6106
H 5.8389 -0.3929 -2.7136
C -2.8777 -1.5679 -0.2208
C 2.5595 1.3865 -2.2784
C -0.9556 1.6816 3.4275
N 4.7986 1.0013 -3.3484
C -1.1951 0.2464 3.3311
C 1.3298 0.3983 -0.5134
C 0.2820 1.3007 -0.7784
C 3.6777 1.6038 -3.1964
C 1.4531 2.2484 -2.4521
C -2.6911 -3.5390 0.8432
H -3.6990 -4.5759 -0.8511
C -0.7609 2.8689 3.4752
C -0.6346 0.2048 0.8798

### Br[C@H]1CO1, C2H3BrO

Rotational constants (GHz): 19.229, 2.620, 2.513

7
Br[C@H]1CO1 C2H3BrO
O -0.6460 -1.0128 0.0682
H -0.7963 0.5223 -1.4094
H 0.8475 -0.3110 -1.2836
Br 1.5284 -0.1040 1.6343
C -0.0765 -0.0155 -0.8076
C -0.0914 0.1282 0.6392
H -0.7656 0.7928 1.1588

### CC(=O)OCNC(=O)[C@H](N)c1ccc(Cl)cc1, C11H13ClN2O3

Rotational constants (GHz): 1.138, 0.154, 0.152

30
CC(=O)OCNC(=O)[C@H](N)c1ccc(Cl)cc1 C11H13ClN2O3
H -5.5771 -1.8814 -1.0699
C 0.6417 0.1390 1.3134
H -1.2010 0.5783 -0.3458
N -0.9469 -0.3912 -0.4503
C 3.2588 1.9340 -0.7978
H -5.8169 -0.4694 -0.0190
C -1.6401 -1.2121 -1.3782
H -1.8170 -0.6627 -2.2978
Cl 5.8971 1.5800 -1.2473
H 0.2965 2.0508 1.9358
H -1.0014 1.0779 2.0883
H 1.1656 2.1908 -0.4226
C -3.8388 -0.7137 -0.7482
O -3.6273 0.4473 -0.9987
N -0.2192 1.3048 1.4879
C 1.9593 0.5318 0.6833
O 0.3122 -2.0683 0.4373
H 5.2016 -0.4890 0.5641
C 2.0471 1.6065 -0.1994
C -0.0217 -0.9003 0.4037
C 3.1001 -0.2226 0.9502
C -5.1425 -1.2787 -0.2743
H 3.3328 2.7681 -1.4797
H -1.0651 -2.1146 -1.5463
O -2.9075 -1.6759 -0.8757
H 0.8560 -0.3959 2.2418
C 4.3155 0.0918 0.3565
H 3.0340 -1.0692 1.6197
C 4.3830 1.1729 -0.5121
H -4.9789 -1.9291 0.5809